Bonds broken and formed (computed, isolated molecules, 298.15 K, bond dissociation enthalpies in kcal/mol, machine-learned potential, ±0.5 kcal/mol)

NCC(=O)CCC=O + O (water) → NCC(=O)CO + CC=O (acetaldehyde): ΔH 12.8 kcal/mol
  broken: C-C in NCC(=O)CCC=O 79.2, O-H in O (water) 118.6
  formed: C-O in NCC(=O)CO 89.7, C-H in CC=O (acetaldehyde) 95.3

O=C(OCO)C(O)S + C (methane) → CO (methanol) + O=C(CS)OCO: ΔH 8.8 kcal/mol
  broken: O-C in O=C(OCO)C(O)S 79.4, C-H in C (methane) 104.7
  formed: O-C in CO (methanol) 91.8, C-H in O=C(CS)OCO 83.5